# Acidities, computed (isolated molecules, 298.15 K, machine-learned potential, ±0.5 kcal/mol)

## Nc1ccc(CO)o1

ion formed: atom | deprotonation enthalpy (kcal/mol)
[NH-]c1ccc(CO)o1: N | 357.8
Nc1ccc(C[O-])o1: O | 372.9

## O=Cc1nc(C(F)(F)F)c[nH]1

O=Cc1nc(C(F)(F)F)c[n-]1: N | 326.6